Enthalpies of isomers (calculated, isolated molecules, 298.15 K)

C9H13NO2Si (±2 kJ/mol):

| isomer | relative enthalpy (kJ/mol) |
| --- | --- |
| C[Si](C)(C)c1cccnc1C(=O)O | 0 |
| C[Si](C)(C)c1ccncc1C(=O)O | 15 |
| CC(=O)OC[SiH2]c1ccc(N)cc1 | 128 |
| COc1ccc([SiH2]CC(N)=O)cc1 | 134 |
| Cc1ccc(N[C@@H]([SiH3])C(=O)O)cc1 | 144 |
| Nc1ccc([SiH2]OC[C@@H]2CO2)cc1 | 189 |

C4H5FO (±1.2 kJ/mol):

| isomer | relative enthalpy (kJ/mol) |
| --- | --- |
| O=CC/C=C\F | 0 |
| O/C=C/C=C\F | 17 |
| C#CC[C@@H](O)F | 52 |
| OCC#CCF | 115 |
| OC1=C[C@@H]1CF | 166 |

C16H26N2OSi (±4 kJ/mol):

| isomer | relative enthalpy (kJ/mol) |
| --- | --- |
| C[Si](C)(C)[C@@H]1CCCC[C@@H]1NC(=O)Nc1ccccc1 | 0 |
| CCOC[Si](C)(C)[C@@H]1CC[C@H](C)[C@@H]2c3ncncc3[C@@H]21 | 273 |